Proton affinities, computed (isolated molecules, 298.15 K, ±0.5 kcal/mol)

CC(C)(C)c1ccnc(C(=O)O)n1:

ion formed: atom; proton affinity (kcal/mol)
CC(C)(C)c1ccnc(C(=O)O)[nH+]1: N; 219.8
CC(C)(C)c1cc[nH+]c(C(=O)O)n1: N; 218.7
CC(C)(C)c1ccnc(C(O)=[OH+])n1: O; 207.1

CC(=O)CC1=CC1C(C)=O:

CC(=O)CC1=CC1C(C)=[OH+]: O; 221.8

C=Cc1ncccc1N:

C=Cc1[nH+]cccc1N: N; 231.1
C=Cc1ncccc1[NH3+]: N; 207.2

O=C(Nc1ccn[nH]1)c1ccc(C(F)F)n1C#Cc1cccnn1:

O=C(Nc1cc[nH+][nH]1)c1ccc(C(F)F)n1C#Cc1cccnn1: N; 235.7
O=C(Nc1ccn[nH]1)c1ccc(C(F)F)n1C#Cc1cccn[nH+]1: N; 226.6
O=C(Nc1ccn[nH]1)c1ccc(C(F)F)n1C#Cc1ccc[nH+]n1: N; 220.2
[OH+]=C(Nc1ccn[nH]1)c1ccc(C(F)F)n1C#Cc1cccnn1: O; 212.1

Fc1ncsc1Cl:

Fc1[nH+]csc1Cl: N; 201.8

CS(=O)(=O)CC(=O)NCS:

CS(=O)(=O)CC(=[OH+])NCS: O; 207.3
CS(=O)(=O)CC(=O)NC[SH2+]: S; 195.9

CSc1ccc(S)c(C(F)(F)F)c1:

C[SH+]c1ccc(S)c(C(F)(F)F)c1: S; 196.3
CSc1ccc([SH2+])c(C(F)(F)F)c1: S; 190.0

COC(=O)c1cccc(NCC(N)=O)c1:

COC(=O)c1cccc([NH2+]CC(N)=O)c1: N; 220.0
COC(=O)c1cccc(NCC(N)=[OH+])c1: O; 215.6
COC(=[OH+])c1cccc(NCC(N)=O)c1: O; 211.7
C[OH+]C(=O)c1cccc(NCC(N)=O)c1: O; 194.2